Calculated electron affinities of radicals (isolated molecules, 298.15 K, ±0.03 eV)

radical: anion, electron affinity (eV)
- [CH2]C(=O)NCC(=O)C=CCC(C)(C)C: [CH2-]C(=O)NCC(=O)C=CCC(C)(C)C, 1.949
- CC(=O)N[CH]C(=O)C=CCC(C)(C)C: CC(=O)N[CH-]C(=O)C=CCC(C)(C)C, 2.008
- [CH2]C(=O)Nc1cncc(C=C)c1: C=Cc1cncc(NC([CH2-])=O)c1, 2.151
- FC1CC2=C1N=C[N]2: FC1Cc2[n-]cnc21, 2.969
- C=Cc1cncc([N]C(C)=O)c1: C=Cc1cncc([N-]C(C)=O)c1, 3.001
- C#Cc1occc1CC(OC[O])C(F)(F)F: C#Cc1occc1CC(OC[O-])C(F)(F)F, 3.002
- CC(=O)[N]CC(=O)C=CCC(C)(C)C: CC(=O)[N-]CC(=O)C=CCC(C)(C)C, 3.045
- [C]#Cc1occc1CC(OCO)C(F)(F)F: [C-]#Cc1occc1CC(OCO)C(F)(F)F, 3.874